## Conformers (calculated, isolated molecules, atoms numbered as in the SMILES, hydrogens last, ±0.1 kcal/mol)

### COc1cnsc1

conformer,shape,energy above the lowest (kcal/mol)
1,C1-O2-C3-C4 179°,0.00
2,C1-O2-C3-C4 0°,1.54

### C[S@](=O)[C@H](O)[C@H](O)CCN

conformer,shape,energy above the lowest (kcal/mol)
1,C1-S2-C4-O5 -73°; S2-C4-O5-H15 165°; S2-C4-C6-O7 -76°; C4-C6-O7-H17 53°; C4-C6-C8-C9 51°; hydrogen bond O5-H···N10 1.86 Å; hydrogen bond O7-H···O3 1.92 Å,0.00
2,C1-S2-C4-O5 77°; S2-C4-O5-H15 29°; S2-C4-C6-O7 -47°; C4-C6-O7-H17 -84°; C4-C6-C8-C9 60°; hydrogen bond O5-H···O3 1.91 Å; hydrogen bond O7-H···N10 1.93 Å,0.03
3,C1-S2-C4-O5 -70°; S2-C4-O5-H15 -108°; S2-C4-C6-O7 -73°; C4-C6-O7-H17 52°; C4-C6-C8-C9 -97°; hydrogen bond O5-H···N10 1.79 Å; hydrogen bond O7-H···O3 1.89 Å,0.08
4,C1-S2-C4-O5 -70°; S2-C4-O5-H15 -166°; S2-C4-C6-O7 -67°; C4-C6-O7-H17 46°; C4-C6-C8-C9 -75°; hydrogen bond O5-H···N10 1.73 Å; hydrogen bond O7-H···O3 1.85 Å,0.55
5,C1-S2-C4-O5 -59°; S2-C4-O5-H15 -88°; S2-C4-C6-O7 72°; C4-C6-O7-H17 -167°; C4-C6-C8-C9 -173°; hydrogen bond O5-H···O7 2.03 Å; hydrogen bond O7-H···N10 1.89 Å,1.60

### C[S@](=O)[C@H](O)[C@@H](O)CCN

conformer,shape,energy above the lowest (kcal/mol)
1,C1-S2-C4-O5 -73°; S2-C4-O5-H15 -71°; S2-C4-C6-O7 -73°; C4-C6-O7-H17 54°; C4-C6-C8-C9 71°; hydrogen bond O5-H···N10 1.76 Å; hydrogen bond O7-H···O3 1.93 Å,0.00
2,C1-S2-C4-O5 -160°; S2-C4-O5-H15 -88°; S2-C4-C6-O7 74°; C4-C6-O7-H17 -68°; C4-C6-C8-C9 56°; hydrogen bond O5-H···O7 2.08 Å; hydrogen bond O7-H···O3 1.92 Å,3.34
3,C1-S2-C4-O5 -162°; S2-C4-O5-H15 -89°; S2-C4-C6-O7 73°; C4-C6-O7-H17 -67°; C4-C6-C8-C9 172°; hydrogen bond O5-H···O7 2.08 Å; hydrogen bond O7-H···O3 1.92 Å,3.77
4,C1-S2-C4-O5 -176°; S2-C4-O5-H15 -77°; S2-C4-C6-O7 -77°; C4-C6-O7-H17 -176°; C4-C6-C8-C9 72°; hydrogen bond O5-H···N10 1.75 Å; hydrogen bond N10-H···O3 2.08 Å,4.47
5,C1-S2-C4-O5 -162°; S2-C4-O5-H15 -89°; S2-C4-C6-O7 74°; C4-C6-O7-H17 -66°; C4-C6-C8-C9 179°; hydrogen bond O5-H···O7 2.07 Å; hydrogen bond O7-H···O3 1.91 Å,4.90

### CC(=O)OCC(=O)Cc1ccc(C(F)(F)F)cc1

conformer,shape,energy above the lowest (kcal/mol)
1,C1-C2-O4-C5 174°; C2-O4-C5-C6 -71°; O4-C5-C6-O7 -5°; C5-C6-C8-C9 -65°; C6-C8-C9-C10 135°,0.00
2,C1-C2-O4-C5 176°; C2-O4-C5-C6 -69°; O4-C5-C6-O7 -15°; C5-C6-C8-C9 51°; C6-C8-C9-C10 -107°,0.20
3,C1-C2-O4-C5 175°; C2-O4-C5-C6 -69°; O4-C5-C6-O7 -14°; C5-C6-C8-C9 165°; C6-C8-C9-C10 -111°,0.45
4,C1-C2-O4-C5 -174°; C2-O4-C5-C6 69°; O4-C5-C6-O7 12°; C5-C6-C8-C9 -164°; C6-C8-C9-C10 -69°,0.47
5,C1-C2-O4-C5 -175°; C2-O4-C5-C6 -70°; O4-C5-C6-O7 162°; C5-C6-C8-C9 -69°; C6-C8-C9-C10 -67°,0.71